## Tautomeric equilibria (calculated, gas phase, 298.15 K, from a machine-learned potential, ±2 kJ/mol)

tautomer A: tautomer B, ΔH (A to B) (kJ/mol), ΔG (A to B) (kJ/mol)
- NC(=O)CC(O)=NCC(F)(F)F: NC(=O)CC(=O)NCC(F)(F)F, -46, -48
- NC(O)=CC(O)=NCC(F)(F)F: NC(=O)CC(=O)NCC(F)(F)F, -93, -96
- NC(O)=CC(=O)NCC(F)(F)F: NC(=O)CC(=O)NCC(F)(F)F, -33, -36
- N=C(O)C=C(O)NCC(F)(F)F: NC(=O)CC(=O)NCC(F)(F)F, -100, -104